Calculated vibrations (gas phase, harmonic)

**O=C(Cc1ccc(C(F)(F)F)cc1)/N=C\[SiH3], C10H10F3NOSi**

Frequencies (harmonic, cm-1): 8, 13, 25, 32, 53, 106, 134, 173, 207, 226, 273, 310, 317, 368, 403, 406, 417, 441, 509, 563, 584, 589, 603, 611, 645, 670, 728, 743, 767, 787, 837, 843, 856, 880, 918, 942, 956, 973, 978, 980, 992, 1039, 1091, 1120, 1144, 1178, 1206, 1207, 1223, 1260, 1311, 1337, 1351, 1359, 1369, 1450, 1479, 1558, 1625, 1630, 1668, 1749, 2249, 2275, 2287, 3078, 3080, 3145, 3184, 3190, 3209, 3215
Zero-point energy: 113.1 kcal/mol
Entropy at 298.15 K (vibrations below 60 cm^-1 counted as 60): 528.4 J/(mol K)
Rotational constants (GHz): 0.898, 0.232, 0.214

**O=C(O)CCC(=S)OCc1ccc(F)cc1, C11H11FO3S**

Frequencies (harmonic, cm-1): 24, 27, 42, 49, 73, 88, 130, 160, 181, 211, 274, 312, 357, 406, 423, 425, 439, 477, 540, 552, 566, 587, 645, 657, 715, 723, 748, 805, 824, 834, 853, 878, 942, 963, 970, 987, 994, 1019, 1035, 1062, 1117, 1133, 1179, 1202, 1240, 1241, 1244, 1254, 1269, 1325, 1328, 1340, 1352, 1361, 1407, 1413, 1451, 1481, 1487, 1502, 1559, 1646, 1662, 1813, 3064, 3072, 3075, 3119, 3140, 3152, 3185, 3191, 3216, 3219, 3771
Zero-point energy: 129.0 kcal/mol
Entropy at 298.15 K (vibrations below 60 cm^-1 counted as 60): 524.1 J/(mol K)
Rotational constants (GHz): 0.781, 0.271, 0.220

**FC/C=C/C=C/C1CCC1, C9H13F**

Frequencies (harmonic, cm-1): 36, 64, 84, 92, 161, 179, 238, 277, 301, 407, 454, 490, 554, 646, 781, 799, 813, 877, 914, 938, 951, 966, 982, 993, 1016, 1030, 1038, 1096, 1129, 1164, 1204, 1204, 1228, 1256, 1257, 1258, 1265, 1283, 1285, 1320, 1323, 1333, 1390, 1420, 1482, 1492, 1515, 1517, 1676, 1716, 3054, 3054, 3056, 3062, 3069, 3108, 3117, 3120, 3121, 3135, 3138, 3147, 3163
Zero-point energy: 124.7 kcal/mol
Entropy at 298.15 K (vibrations below 60 cm^-1 counted as 60): 429.8 J/(mol K)
Rotational constants (GHz): 6.491, 0.340, 0.334

**FC/C=C/C=C\C1CCC1, C9H13F**

Frequencies (harmonic, cm-1): 28, 49, 86, 108, 152, 176, 231, 279, 345, 433, 455, 531, 596, 662, 762, 791, 796, 860, 911, 939, 949, 970, 978, 988, 1015, 1028, 1039, 1081, 1106, 1137, 1196, 1206, 1236, 1255, 1258, 1258, 1271, 1283, 1284, 1311, 1324, 1363, 1405, 1458, 1482, 1492, 1516, 1517, 1662, 1710, 3054, 3057, 3059, 3070, 3082, 3109, 3118, 3121, 3131, 3136, 3158, 3160, 3168
Zero-point energy: 124.9 kcal/mol
Entropy at 298.15 K (vibrations below 60 cm^-1 counted as 60): 428.6 J/(mol K)
Rotational constants (GHz): 3.481, 0.416, 0.401